Computed enthalpies of isomers (gas phase, 298.15 K, ±1.3 kJ/mol)

**C17H17FN4**

isomer: relative enthalpy (kJ/mol)
CC[C@H]1Cc2ncncc2[C@@H](Cc2ccnc(F)c2C#N)C1: 5
CC[C@H]1Cc2ncncc2[C@H](Cc2ccnc(F)c2C#N)C1: 0

**C15H12N4O3**

O/N=C\[C@H](Oc1ccc(O)cc1)c1cnc2ncccc2n1: 2
O/N=C/[C@H](Oc1ccc(O)cc1)c1cnc2ncccc2n1: 0